## Calculated torsional energies (gas phase, the rest relaxed at each angle, atoms numbered as in the SMILES, hydrogens last, ±0.1 kcal/mol)

### P/C=C/[C@@H]1CO1

| C2-C3-C4-C5 angle (degrees) | relative energy (kcal/mol) |
| --- | --- |
| -165 | 0.2 |
| -150 | 0.0 |
| -135 | 0.4 |
| -120 | 1.2 |
| -105 | 2.3 |
| -90 | 3.1 |
| -75 | 3.2 |
| -60 | 2.8 |
| -45 | 2.4 |
| -30 | 2.4 |
| -15 | 2.7 |
| 0 | 3.1 |
| 15 | 2.9 |
| 30 | 2.2 |
| 45 | 1.3 |
| 60 | 0.7 |
| 75 | 0.6 |
| 90 | 1.1 |
| 105 | 2.1 |
| 120 | 3.3 |
| 135 | 4.0 |
| 150 | 3.6 |
| 165 | 2.3 |
| 180 | 1.1 |

### CC(=O)C(=O)CCl

| C1-C2-C4-O5 angle (degrees) | relative energy (kcal/mol) |
| --- | --- |
| -165 | 6.9 |
| -150 | 6.8 |
| -135 | 6.7 |
| -120 | 6.6 |
| -105 | 6.0 |
| -90 | 5.1 |
| -75 | 3.9 |
| -60 | 2.7 |
| -45 | 1.6 |
| -30 | 0.8 |
| -15 | 0.2 |
| 0 | 0.0 |
| 15 | 0.2 |
| 30 | 0.8 |
| 45 | 1.6 |
| 60 | 2.7 |
| 75 | 3.9 |
| 90 | 5.1 |
| 105 | 6.0 |
| 120 | 6.6 |
| 135 | 6.7 |
| 150 | 6.8 |
| 165 | 6.9 |
| 180 | 7.0 |